Conformers, calculated (gas phase, atoms numbered as in the SMILES, hydrogens last, ±0.004 eV)

**O=S(=O)(c1nc(Cl)nc2ncccc12)[C@@]1(B(O)O)CC[C@@H]1CCl**

{"conformer": "1", "shape": "O1-S2-C4-N5 -172°; O1-S2-C15-B16 47°; S2-C15-B16-O17 -31°; C15-B16-O17-H27 4°; C15-B16-O18-H28 178°; hydrogen bond O17-H···O1 1.90 Å", "energy_above_the_lowest_ev": 0.000}
{"conformer": "2", "shape": "O1-S2-C4-N5 160°; O1-S2-C15-B16 -55°; S2-C15-B16-O17 -80°; C15-B16-O17-H27 -180°; C15-B16-O18-H28 -2°", "energy_above_the_lowest_ev": 0.006}
{"conformer": "3", "shape": "O1-S2-C4-N5 159°; O1-S2-C15-B16 -52°; S2-C15-B16-O17 125°; C15-B16-O17-H27 178°; C15-B16-O18-H28 -179°", "energy_above_the_lowest_ev": 0.071}
{"conformer": "4", "shape": "O1-S2-C4-N5 114°; O1-S2-C15-B16 -164°; S2-C15-B16-O17 150°; C15-B16-O17-H27 -14°; C15-B16-O18-H28 -177°", "energy_above_the_lowest_ev": 0.107}
{"conformer": "5", "shape": "O1-S2-C4-N5 162°; O1-S2-C15-B16 -57°; S2-C15-B16-O17 152°; C15-B16-O17-H27 176°; C15-B16-O18-H28 -180°", "energy_above_the_lowest_ev": 0.155}

**O=S(=O)(c1nc(Cl)nc2ncccc12)[C@@]1(B(O)O)CC[C@H]1CCl**

{"conformer": "1", "shape": "O1-S2-C4-N5 -106°; O1-S2-C15-B16 55°; S2-C15-B16-O17 150°; C15-B16-O17-H27 175°; C15-B16-O18-H28 6°; hydrogen bond O18-H···O1 2.03 Å", "energy_above_the_lowest_ev": 0.000}
{"conformer": "2", "shape": "O1-S2-C4-N5 102°; O1-S2-C15-B16 -48°; S2-C15-B16-O17 34°; C15-B16-O17-H27 -6°; C15-B16-O18-H28 -176°; hydrogen bond O17-H···O1 1.95 Å", "energy_above_the_lowest_ev": 0.008}
{"conformer": "3", "shape": "O1-S2-C4-N5 -150°; O1-S2-C15-B16 174°; S2-C15-B16-O17 -137°; C15-B16-O17-H27 23°; C15-B16-O18-H28 -15°; hydrogen bond O18-H···O3 2.14 Å", "energy_above_the_lowest_ev": 0.139}
{"conformer": "4", "shape": "O1-S2-C4-N5 127°; O1-S2-C15-B16 -165°; S2-C15-B16-O17 147°; C15-B16-O17-H27 177°; C15-B16-O18-H28 -175°", "energy_above_the_lowest_ev": 0.277}
{"conformer": "5", "shape": "O1-S2-C4-N5 85°; O1-S2-C15-B16 -62°; S2-C15-B16-O17 59°; C15-B16-O17-H27 176°; C15-B16-O18-H28 -179°", "energy_above_the_lowest_ev": 0.288}

**O=S(=O)(N[C@@H]1NC[C@@H]2CC[C@@H]2S1)c1ccccc1O**

{"conformer": "1", "shape": "O1-S2-N4-C5 -172°; S2-N4-C5-N6 -54°; O1-S2-C13-C14 -37°; C17-C18-O19-H35 177°; hydrogen bond O19-H···O3 1.78 Å", "energy_above_the_lowest_ev": 0.000}
{"conformer": "2", "shape": "O1-S2-N4-C5 -175°; S2-N4-C5-N6 -143°; O1-S2-C13-C14 32°; C17-C18-O19-H35 -171°; N4 on C5 equatorial; C9 on C8 axial; C10 on C11 axial; hydrogen bond O19-H···O3 1.77 Å", "energy_above_the_lowest_ev": 0.024}
{"conformer": "3", "shape": "O1-S2-N4-C5 -177°; S2-N4-C5-N6 -140°; O1-S2-C13-C14 -152°; C17-C18-O19-H35 166°; N4 on C5 equatorial; C9 on C8 axial; C10 on C11 axial; hydrogen bond O19-H···O1 1.83 Å", "energy_above_the_lowest_ev": 0.034}
{"conformer": "4", "shape": "O1-S2-N4-C5 47°; S2-N4-C5-N6 -91°; O1-S2-C13-C14 -17°; C17-C18-O19-H35 164°; hydrogen bond O19-H···O3 1.84 Å", "energy_above_the_lowest_ev": 0.038}
{"conformer": "5", "shape": "O1-S2-N4-C5 47°; S2-N4-C5-N6 -93°; O1-S2-C13-C14 167°; C17-C18-O19-H35 -172°; hydrogen bond O19-H···O1 1.77 Å", "energy_above_the_lowest_ev": 0.050}

**O=S(=O)(N[C@@H]1NC[C@@H]2CC[C@H]2S1)c1ccccc1O**

{"conformer": "1", "shape": "O1-S2-N4-C5 77°; S2-N4-C5-N6 -55°; O1-S2-C13-C14 170°; C17-C18-O19-H35 -180°; N4 on C5 axial; C9 on C8 equatorial; C10 on C11 equatorial; hydrogen bond O19-H···O1 1.78 Å", "energy_above_the_lowest_ev": 0.000}
{"conformer": "2", "shape": "O1-S2-N4-C5 22°; S2-N4-C5-N6 -172°; O1-S2-C13-C14 -12°; C17-C18-O19-H35 163°; N4 on C5 axial; C9 on C8 equatorial; C10 on C11 equatorial; hydrogen bond O19-H···O3 1.87 Å", "energy_above_the_lowest_ev": 0.043}
{"conformer": "3", "shape": "O1-S2-N4-C5 -22°; S2-N4-C5-N6 -66°; O1-S2-C13-C14 12°; C17-C18-O19-H35 -165°; N4 on C5 axial; C9 on C8 equatorial; C10 on C11 equatorial; hydrogen bond O19-H···O3 1.88 Å", "energy_above_the_lowest_ev": 0.064}
{"conformer": "4", "shape": "O1-S2-N4-C5 -179°; S2-N4-C5-N6 -82°; O1-S2-C13-C14 36°; C17-C18-O19-H35 -172°; N4 on C5 axial; C9 on C8 equatorial; C10 on C11 equatorial; hydrogen bond O19-H···O3 1.77 Å", "energy_above_the_lowest_ev": 0.082}
{"conformer": "5", "shape": "O1-S2-N4-C5 59°; S2-N4-C5-N6 -143°; O1-S2-C13-C14 166°; C17-C18-O19-H35 -171°; hydrogen bond O19-H···O1 1.77 Å", "energy_above_the_lowest_ev": 0.172}

**O=S(=O)(N[C@@H]1NC[C@H]2CC[C@@H]2S1)c1ccccc1O**

{"conformer": "1", "shape": "O1-S2-N4-C5 -157°; S2-N4-C5-N6 -67°; O1-S2-C13-C14 -38°; C17-C18-O19-H35 178°; N4 on C5 equatorial; C9 on C8 equatorial; C10 on C11 equatorial; hydrogen bond O19-H···O3 1.78 Å", "energy_above_the_lowest_ev": 0.000}
{"conformer": "2", "shape": "O1-S2-N4-C5 -157°; S2-N4-C5-N6 -74°; O1-S2-C13-C14 151°; C17-C18-O19-H35 -167°; hydrogen bond O19-H···O1 1.83 Å", "energy_above_the_lowest_ev": 0.043}
{"conformer": "3", "shape": "O1-S2-N4-C5 27°; S2-N4-C5-N6 -161°; O1-S2-C13-C14 180°; C17-C18-O19-H35 179°; N4 on C5 equatorial; C9 on C8 equatorial; C10 on C11 equatorial; hydrogen bond O19-H···O1 1.76 Å", "energy_above_the_lowest_ev": 0.046}
{"conformer": "4", "shape": "O1-S2-N4-C5 -174°; S2-N4-C5-N6 -124°; O1-S2-C13-C14 30°; C17-C18-O19-H35 -170°; N4 on C5 equatorial; C9 on C8 equatorial; C10 on C11 equatorial; hydrogen bond O19-H···O3 1.78 Å", "energy_above_the_lowest_ev": 0.062}
{"conformer": "5", "shape": "O1-S2-N4-C5 -152°; S2-N4-C5-N6 66°; O1-S2-C13-C14 146°; C17-C18-O19-H35 -165°; N4 on C5 equatorial; C9 on C8 equatorial; C10 on C11 equatorial; hydrogen bond N6-H···O3 2.19 Å; hydrogen bond O19-H···O1 1.86 Å", "energy_above_the_lowest_ev": 0.074}

**O=S(=O)(N[C@@H]1NC[C@H]2CC[C@H]2S1)c1ccccc1O**

{"conformer": "1", "shape": "O1-S2-N4-C5 -26°; S2-N4-C5-N6 -70°; O1-S2-C13-C14 18°; C17-C18-O19-H35 -167°; N4 on C5 axial; C9 on C8 axial; C10 on C11 axial; hydrogen bond O19-H···O3 1.84 Å", "energy_above_the_lowest_ev": 0.000}
{"conformer": "2", "shape": "O1-S2-N4-C5 -176°; S2-N4-C5-N6 -72°; O1-S2-C13-C14 -30°; C17-C18-O19-H35 172°; N4 on C5 equatorial; C9 on C8 axial; C10 on C11 axial; hydrogen bond O19-H···O3 1.78 Å", "energy_above_the_lowest_ev": 0.032}
{"conformer": "3", "shape": "O1-S2-N4-C5 -157°; S2-N4-C5-N6 -60°; O1-S2-C13-C14 -157°; C17-C18-O19-H35 168°; N4 on C5 axial; C9 on C8 axial; C10 on C11 axial; hydrogen bond O19-H···O1 1.80 Å", "energy_above_the_lowest_ev": 0.052}
{"conformer": "4", "shape": "O1-S2-N4-C5 -172°; S2-N4-C5-N6 -122°; O1-S2-C13-C14 30°; C17-C18-O19-H35 -170°; N4 on C5 equatorial; C9 on C8 axial; C10 on C11 axial; hydrogen bond O19-H···O3 1.77 Å", "energy_above_the_lowest_ev": 0.073}
{"conformer": "5", "shape": "O1-S2-N4-C5 52°; S2-N4-C5-N6 -131°; O1-S2-C13-C14 -17°; C17-C18-O19-H35 164°; N4 on C5 equatorial; C9 on C8 axial; C10 on C11 axial; hydrogen bond O19-H···O3 1.84 Å", "energy_above_the_lowest_ev": 0.091}